**Computed bond strengths (gas phase, 298.15 K, some bonds left out, from a machine-learned potential, ±2 kJ/mol)**

**NC(CO)C(=O)OCBr**

bond  radicals formed                              bond dissociation enthalpy (kJ/mol)
C-Br  [CH2]OC(=O)C(N)CO + bromine atom, [Br]       284.2
C-C   N[CH]C(=O)OCBr + [CH2]O                      286.6
C-H   N[C](CO)C(=O)OCBr + hydrogen atom, [H]       344.2
C-N   amino radical, [NH2] + O=C([CH]CO)OCBr       344.5
C-C   N[CH]CO + O=[C]OCBr                          370.9
C-O   NC([C]=O)CO + [O]CBr                         403.3
C-H   NC([CH]O)C(=O)OCBr + hydrogen atom, [H]      403.4
C-O   [CH2]C(N)C(=O)OCBr + hydroxyl radical, [OH]  404.6
C-H   NC(CO)C(=O)O[CH]Br + hydrogen atom, [H]      417.0
N-H   [NH]C(CO)C(=O)OCBr + hydrogen atom, [H]      428.2
O-H   NC(C[O])C(=O)OCBr + hydrogen atom, [H]       455.3

**NC(CO)C(=O)OCF**

bond  radicals formed                             bond dissociation enthalpy (kJ/mol)
C-C   N[CH]C(=O)OCF + [CH2]O                      287.4
C-H   N[C](CO)C(=O)OCF + hydrogen atom, [H]       335.7
C-N   amino radical, [NH2] + O=C([CH]CO)OCF       344.9
C-C   N[CH]CO + O=[C]OCF                          367.0
C-H   NC([CH]O)C(=O)OCF + hydrogen atom, [H]      394.7
C-O   NC([C]=O)CO + [O]CF                         395.8
C-O   [CH2]C(N)C(=O)OCF + hydroxyl radical, [OH]  405.1
C-H   NC(CO)C(=O)O[CH]F + hydrogen atom, [H]      427.9
N-H   [NH]C(CO)C(=O)OCF + hydrogen atom, [H]      428.3
O-H   NC(C[O])C(=O)OCF + hydrogen atom, [H]       447.9
C-F   [CH2]OC(=O)C(N)CO + fluorine atom, [F]      480.7

**NC(CO)C(=O)OCO**

bond  radicals formed                             bond dissociation enthalpy (kJ/mol)
C-C   N[CH]C(=O)OCO + [CH2]O                      288.8
C-H   N[C](CO)C(=O)OCO + hydrogen atom, [H]       345.0
C-N   amino radical, [NH2] + O=C([CH]CO)OCO       345.1
C-C   N[CH]CO + O=[C]OCO                          370.4
C-H   NC([CH]O)C(=O)OCO + hydrogen atom, [H]      393.4
C-O   [CH2]C(N)C(=O)OCO + hydroxyl radical, [OH]  405.4
C-H   NC(CO)C(=O)O[CH]O + hydrogen atom, [H]      411.3
C-O   NC([C]=O)CO + [O]CO                         414.9
C-O   [CH2]OC(=O)C(N)CO + hydroxyl radical, [OH]  421.2
N-H   [NH]C(CO)C(=O)OCO + hydrogen atom, [H]      427.9
O-H   NC(CO)C(=O)OC[O] + hydrogen atom, [H]       449.4
O-H   NC(C[O])C(=O)OCO + hydrogen atom, [H]       452.9

**NC(CO)C(=O)OC[N+](=O)[O-]**

bond  radicals formed                                        bond dissociation enthalpy (kJ/mol)
C-N   [CH2]OC(=O)C(N)CO + O=[N+][O-]                         246.3
C-C   N[CH]C(=O)OC[N+](=O)[O-] + [CH2]O                      286.2
C-H   N[C](CO)C(=O)OC[N+](=O)[O-] + hydrogen atom, [H]       342.9
C-N   amino radical, [NH2] + O=C([CH]CO)OC[N+](=O)[O-]       346.2
C-C   N[CH]CO + O=[C]OC[N+](=O)[O-]                          382.0
C-H   NC([CH]O)C(=O)OC[N+](=O)[O-] + hydrogen atom, [H]      394.9
C-O   [CH2]C(N)C(=O)OC[N+](=O)[O-] + hydroxyl radical, [OH]  405.5
C-O   NC([C]=O)CO + [O]C[N+](=O)[O-]                         414.9
C-H   NC(CO)C(=O)O[CH][N+](=O)[O-] + hydrogen atom, [H]      417.6
N-H   [NH]C(CO)C(=O)OC[N+](=O)[O-] + hydrogen atom, [H]      430.1
O-H   NC(C[O])C(=O)OC[N+](=O)[O-] + hydrogen atom, [H]       452.8

**NC(Cc1ccccc1)C(=O)OCBr**

bond  radicals formed                                  bond dissociation enthalpy (kJ/mol)
C-C   N[CH]C(=O)OCBr + benzyl radical, [CH2]c1ccccc1   246.1
C-Br  [CH2]OC(=O)C(N)Cc1ccccc1 + bromine atom, [Br]    289.1
C-H   N[C](Cc1ccccc1)C(=O)OCBr + hydrogen atom, [H]    329.5
C-N   amino radical, [NH2] + O=C([CH]Cc1ccccc1)OCBr    338.6
C-C   N[CH]Cc1ccccc1 + O=[C]OCBr                       369.0
C-H   NC([CH]c1ccccc1)C(=O)OCBr + hydrogen atom, [H]   380.5
C-O   NC([C]=O)Cc1ccccc1 + [O]CBr                      402.3
C-H   NC(Cc1ccccc1)C(=O)O[CH]Br + hydrogen atom, [H]   416.2
N-H   [NH]C(Cc1ccccc1)C(=O)OCBr + hydrogen atom, [H]   426.5
C-C   [CH2]C(N)C(=O)OCBr + phenyl radical, [c]1ccccc1  437.9
C-H   NC(Cc1[c]cccc1)C(=O)OCBr + hydrogen atom, [H]    471.0
C-H   NC(Cc1c[c]ccc1)C(=O)OCBr + hydrogen atom, [H]    471.7
C-H   NC(Cc1cc[c]cc1)C(=O)OCBr + hydrogen atom, [H]    472.2

**NC(Cc1ccccc1)C(=O)OCC(=O)O**

bond  radicals formed                                      bond dissociation enthalpy (kJ/mol)
C-C   N[CH]C(=O)OCC(=O)O + benzyl radical, [CH2]c1ccccc1   244.5
C-H   N[C](Cc1ccccc1)C(=O)OCC(=O)O + hydrogen atom, [H]    327.1
C-N   amino radical, [NH2] + O=C(O)COC(=O)[CH]Cc1ccccc1    334.7
C-C   N[CH]Cc1ccccc1 + O=[C]OCC(=O)O                       366.1
C-C   [CH2]OC(=O)C(N)Cc1ccccc1 + O=[C]O                    374.7
C-H   NC([CH]c1ccccc1)C(=O)OCC(=O)O + hydrogen atom, [H]   380.1
C-H   NC(Cc1ccccc1)C(=O)O[CH]C(=O)O + hydrogen atom, [H]   386.7
C-O   NC([C]=O)Cc1ccccc1 + [O]CC(=O)O                      416.1
N-H   [NH]C(Cc1ccccc1)C(=O)OCC(=O)O + hydrogen atom, [H]   423.0
C-C   [CH2]C(N)C(=O)OCC(=O)O + phenyl radical, [c]1ccccc1  435.2
C-O   NC(Cc1ccccc1)C(=O)OC[C]=O + hydroxyl radical, [OH]   453.1
O-H   NC(Cc1ccccc1)C(=O)OCC([O])=O + hydrogen atom, [H]    461.3
C-H   NC(Cc1c[c]ccc1)C(=O)OCC(=O)O + hydrogen atom, [H]    468.2
C-H   NC(Cc1[c]cccc1)C(=O)OCC(=O)O + hydrogen atom, [H]    469.4
C-H   NC(Cc1cc[c]cc1)C(=O)OCC(=O)O + hydrogen atom, [H]    472.5

**NC(Cc1ccccc1)C(=O)OCC(F)(F)F**

bond  radicals formed                                        bond dissociation enthalpy (kJ/mol)
C-C   N[CH]C(=O)OCC(F)(F)F + benzyl radical, [CH2]c1ccccc1   248.6
C-H   N[C](Cc1ccccc1)C(=O)OCC(F)(F)F + hydrogen atom, [H]    330.2
C-N   amino radical, [NH2] + O=C([CH]Cc1ccccc1)OCC(F)(F)F    343.8
C-C   N[CH]Cc1ccccc1 + O=[C]OCC(F)(F)F                       371.9
C-H   NC([CH]c1ccccc1)C(=O)OCC(F)(F)F + hydrogen atom, [H]   381.3
C-C   [CH2]OC(=O)C(N)Cc1ccccc1 + F[C](F)F                    408.5
C-O   NC([C]=O)Cc1ccccc1 + [O]CC(F)(F)F                      417.5
C-H   NC(Cc1ccccc1)C(=O)O[CH]C(F)(F)F + hydrogen atom, [H]   417.6
N-H   [NH]C(Cc1ccccc1)C(=O)OCC(F)(F)F + hydrogen atom, [H]   424.5
C-C   [CH2]C(N)C(=O)OCC(F)(F)F + phenyl radical, [c]1ccccc1  439.5
C-H   NC(Cc1[c]cccc1)C(=O)OCC(F)(F)F + hydrogen atom, [H]    471.1
C-H   NC(Cc1c[c]ccc1)C(=O)OCC(F)(F)F + hydrogen atom, [H]    471.2
C-H   NC(Cc1cc[c]cc1)C(=O)OCC(F)(F)F + hydrogen atom, [H]    472.7
C-F   NC(Cc1ccccc1)C(=O)OC[C](F)F + fluorine atom, [F]       532.9

**NC(Cc1ccccc1)C(=O)OCC=O**

bond  radicals formed                                    bond dissociation enthalpy (kJ/mol)
C-C   N[CH]C(=O)OCC=O + benzyl radical, [CH2]c1ccccc1    247.9
C-H   N[C](Cc1ccccc1)C(=O)OCC=O + hydrogen atom, [H]     332.1
C-C   [CH2]OC(=O)C(N)Cc1ccccc1 + formyl radical, [CH]=O  342.3
C-N   amino radical, [NH2] + O=CCOC(=O)[CH]Cc1ccccc1     342.7
C-C   N[CH]Cc1ccccc1 + O=[C]OCC=O                        370.9
C-H   NC(Cc1ccccc1)C(=O)OC[C]=O + hydrogen atom, [H]     375.5
C-H   NC(Cc1ccccc1)C(=O)O[CH]C=O + hydrogen atom, [H]    377.7
C-H   NC([CH]c1ccccc1)C(=O)OCC=O + hydrogen atom, [H]    381.7
C-O   NC([C]=O)Cc1ccccc1 + [O]CC=O                       416.4
N-H   [NH]C(Cc1ccccc1)C(=O)OCC=O + hydrogen atom, [H]    429.8
C-C   [CH2]C(N)C(=O)OCC=O + phenyl radical, [c]1ccccc1   436.8
C-H   NC(Cc1c[c]ccc1)C(=O)OCC=O + hydrogen atom, [H]     471.1
C-H   NC(Cc1[c]cccc1)C(=O)OCC=O + hydrogen atom, [H]     474.6
C-H   NC(Cc1cc[c]cc1)C(=O)OCC=O + hydrogen atom, [H]     474.8